Computed isomers (isolated molecules, 298.15 K)

**C7H10FN (±1.7 kJ/mol)**

isomer: relative enthalpy (kJ/mol)
C=C(C)[C@H](C#N)CCF: 0
N#C[C@H](CCF)C1CC1: 34
N#C[C@H](F)CC1CCC1: 43
CC#C/C(CCF)=N\C: 133
C#CC/C(CCF)=N\C: 161
C#CCC/C(CF)=N\C: 166

**C16H23F3N2O2 (±4 kJ/mol)**

O=C(N[C@H]1C[C@H]2CCC[C@H]21)[C@H]1CCC[C@H]2OCN(C(F)(F)F)[C@@H]21: 0
OC[C@H]1CC[C@H](OC(F)(F)F)CC[C@@H](CNc2ccccc2)N1: 9
C=C(NCOC(F)(F)F)c1cccc(OC)c1[C@H](CN)C(C)C: 62
CCc1cc2c(cc1OC)[C@H](C(F)(F)F)[C@@H](C)[C@H](NOC)[C@@H]2N: 135
CO[C@H]1CN[C@H](Cc2ccccc2)[C@H](NOC(F)(F)F)[C@@H](C)C1: 170

**C11H21NO (±1 kJ/mol)**

CO/C(CC1CCC1)=N/CC(C)C: 0
CO/C(CC1CCC1)=N\CC(C)C: 20

**C7H13NSSi (±1.9 kJ/mol)**

C[Si](C)(C)Sc1ccc[nH]1: 0
C[Si](C)(C)c1ccc(N)s1: 50
C[Si](C)(C)CC(=S)CC#N: 106
C=C[C@H](SC#N)[Si](C)(C)C: 145
CN(C)C[SiH2]c1cccs1: 217